Distorted molecules, computed positions (Å) and forces (meV/Å, ±9). Atoms in the order of the SMILES, hydrogens last

CS(=O)(=O)[C@@H]1[C@@H]2[C@H](Br)[C@@H]21

Energy above the relaxed shape: 249 meV

{"atoms": ["C", "S", "O", "O", "C", "C", "C", "Br", "C", "H", "H", "H", "H", "H", "H", "H"],
 "positions": [[1.612, -0.823, 1.131], [-0.111, -1.182, 1.013], [-0.238, -2.605, 0.86], [-0.814, -0.51, 2.062], [-0.639, -0.599, -0.642], [-0.04, 0.602, -1.366], [-0.545, 1.779, -0.638], [0.122, 2.451, 1.059], [-1.475, 0.656, -0.832], [1.939, -1.306, 2.05], [1.761, 0.25, 1.183], [2.116, -1.264, 0.274], [-0.868, -1.403, -1.188], [0.301, 0.563, -2.387], [-0.742, 2.651, -1.246], [-2.401, 0.669, -1.38]],
 "forces": [[-6.0, 35.0, -44.0], [-304.0, -255.0, -574.0], [47.0, -181.0, 175.0], [78.0, 44.0, -163.0], [1212.0, 5235.0, 2868.0], [-181.0, -845.0, -132.0], [59.0, -455.0, 232.0], [13.0, 29.0, 24.0], [0.0, -878.0, -202.0], [-23.0, 9.0, -6.0], [18.0, 15.0, -3.0], [-17.0, 12.0, 19.0], [-873.0, -2908.0, -2102.0], [-13.0, 105.0, -39.0], [-5.0, -62.0, -7.0], [-2.0, 100.0, -45.0]]}

CC(C)CC(=O)[C@@H](O)F

Energy above the relaxed shape: 3363 meV

{"atoms": ["C", "C", "C", "C", "C", "O", "C", "O", "F", "H", "H", "H", "H", "H", "H", "H", "H", "H", "H", "H"],
 "positions": [[0.267, 0.941, -2.286], [0.18, 0.913, -0.914], [1.177, 1.633, -0.174], [-0.076, -0.356, -0.339], [-0.725, -0.485, 1.173], [-1.003, 0.441, 1.968], [-0.696, -1.976, 1.688], [-1.198, -1.84, 3.024], [-1.644, -2.648, 0.892], [-0.337, 0.485, -2.912], [1.371, 0.44, -2.565], [0.422, 1.948, -2.838], [-0.818, 1.466, -0.666], [1.117, 1.723, 1.004], [2.144, 1.155, -0.266], [1.398, 2.605, -0.466], [-0.831, -1.105, -0.885], [0.81, -1.225, -0.365], [0.327, -2.492, 1.745], [-1.414, -0.934, 3.285]],
 "forces": [[8034.0, 2431.0, -5038.0], [-5245.0, 2956.0, 3876.0], [3041.0, 199.0, 4127.0], [-1671.0, -7896.0, 2356.0], [2611.0, 1848.0, -343.0], [404.0, -2447.0, -2719.0], [-1698.0, 1978.0, 2399.0], [785.0, -2026.0, -928.0], [1325.0, 149.0, 768.0], [-3502.0, -2673.0, -2095.0], [-2402.0, 910.0, 429.0], [-319.0, -1046.0, 1577.0], [1136.0, -537.0, -226.0], [-723.0, -480.0, -2342.0], [439.0, -511.0, -285.0], [-191.0, 1891.0, -933.0], [1041.0, 2066.0, 524.0], [-1468.0, 2571.0, 404.0], [-1773.0, 577.0, -582.0], [178.0, 39.0, -970.0]]}